Relaxed molecules: calculated positions (Å); atoms in the order of the SMILES, hydrogens last

N[C@H](Br)CO:

atom x y z
N1 0.141 1.187 1.102
C2 -0.302 0.480 -0.024
Br3 -2.071 -0.491 0.277
C4 0.694 -0.577 -0.452
O5 0.306 -1.272 -1.606
H6 -0.480 1.931 1.374
H7 0.319 0.587 1.895
H8 -0.559 1.148 -0.838
H9 1.624 -0.065 -0.692
H10 0.878 -1.251 0.391
H11 -0.548 -1.678 -1.425

C=C(C)[C@H]1CCC(=O)N1:

atom x y z
C1 -0.638 -1.641 -0.916
C2 0.303 -0.696 -0.954
C3 0.960 -0.262 -2.230
C4 0.779 0.027 0.287
C5 0.158 1.437 0.418
C6 -1.090 1.208 1.267
C7 -0.773 -0.043 2.068
O8 -1.401 -0.500 2.999
N9 0.361 -0.582 1.529
H10 -0.969 -2.128 -1.823
H11 -1.099 -1.951 0.011
H12 0.813 0.804 -2.409
H13 0.565 -0.808 -3.082
H14 2.038 -0.430 -2.182
H15 1.868 0.095 0.248
H16 0.856 2.087 0.944
H17 -0.055 1.878 -0.553
H18 -1.969 0.992 0.660
H19 -1.335 2.031 1.933
H20 0.628 -1.518 1.785

CC(=O)C[C@H]1C[C@@H]1Br:

atom x y z
C1 -2.759 -0.548 0.055
C2 -1.295 -0.790 0.324
O3 -0.868 -1.879 0.634
C4 -0.388 0.420 0.200
C5 1.062 0.097 0.408
C6 1.911 -0.348 -0.754
C7 2.092 1.014 -0.163
Br8 3.668 1.400 0.843
H9 -3.315 -1.472 0.177
H10 -2.894 -0.163 -0.956
H11 -3.141 0.206 0.742
H12 -0.550 0.868 -0.784
H13 -0.733 1.164 0.925
H14 1.305 -0.359 1.357
H15 2.675 -1.083 -0.555
H16 1.455 -0.406 -1.732
H17 1.774 1.878 -0.724

N#Cc1ccc(CCCO)cc1:

atom x y z
N1 -3.652 -1.386 3.562
C2 -2.916 -1.213 2.684
C3 -2.004 -0.993 1.599
C4 -0.663 -1.350 1.732
C5 0.215 -1.128 0.679
C6 -0.225 -0.554 -0.513
C7 0.738 -0.270 -1.631
C8 1.187 1.195 -1.658
C9 1.885 1.626 -0.386
O10 3.002 0.764 -0.189
C11 -1.572 -0.205 -0.631
C12 -2.461 -0.420 0.410
H13 -0.318 -1.797 2.653
H14 1.258 -1.396 0.781
H15 0.269 -0.512 -2.586
H16 1.617 -0.905 -1.526
H17 0.324 1.845 -1.815
H18 1.866 1.341 -2.500
H19 1.198 1.559 0.462
H20 2.212 2.663 -0.480
H21 3.472 1.051 0.594
H22 -1.929 0.236 -1.553
H23 -3.503 -0.151 0.312

O=C(C[SiH3])C[C@H](O)[SiH3]:

atom x y z
O1 -1.384 0.216 1.479
C2 -0.602 -0.480 0.861
C3 -0.010 -1.718 1.464
Si4 1.574 -1.325 2.409
C5 -0.159 -0.121 -0.542
C6 -0.674 1.240 -0.994
O7 -2.100 1.261 -1.034
Si8 -0.083 1.703 -2.724
H9 -0.721 -2.150 2.167
H10 0.232 -2.450 0.691
H11 2.540 -0.683 1.494
H12 1.277 -0.412 3.525
H13 2.151 -2.580 2.920
H14 -0.523 -0.905 -1.213
H15 0.934 -0.164 -0.578
H16 -0.309 1.994 -0.287
H17 -2.389 1.129 -0.125
H18 1.395 1.750 -2.721
H19 -0.527 0.677 -3.686
H20 -0.619 3.020 -3.107

Nc1ccc(/C=C/CS)cc1:

atom x y z
N1 2.953 3.046 0.193
C2 1.944 2.097 0.029
C3 0.758 2.417 -0.629
C4 -0.260 1.480 -0.734
C5 -0.136 0.197 -0.196
C6 -1.235 -0.757 -0.356
C7 -1.216 -2.060 -0.044
C8 -2.394 -2.952 -0.226
S9 -2.996 -3.639 1.352
C10 1.055 -0.108 0.474
C11 2.074 0.820 0.586
H12 3.871 2.657 0.323
H13 2.959 3.770 -0.506
H14 0.632 3.404 -1.056
H15 -1.172 1.748 -1.254
H16 -2.147 -0.350 -0.782
H17 -0.332 -2.518 0.382
H18 -3.206 -2.436 -0.735
H19 -2.135 -3.835 -0.812
H20 -3.187 -2.459 1.953
H21 1.186 -1.082 0.924
H22 2.982 0.562 1.117

CCC1CCN([N+](=O)[O-])CC1:

atom x y z
C1 1.989 -1.750 1.654
C2 1.230 -0.429 1.640
C3 0.748 0.000 0.258
C4 -0.236 -1.000 -0.350
C5 -0.780 -0.510 -1.685
N6 -1.370 0.824 -1.564
N7 -2.623 0.839 -0.962
O8 -2.986 1.887 -0.452
O9 -3.290 -0.181 -1.034
C10 -0.438 1.818 -1.033
C11 0.110 1.388 0.321
H12 2.828 -1.724 0.958
H13 2.385 -1.958 2.647
H14 1.349 -2.586 1.376
H15 0.365 -0.492 2.306
H16 1.871 0.360 2.042
H17 1.622 0.059 -0.406
H18 -1.072 -1.156 0.339
H19 0.240 -1.969 -0.501
H20 0.028 -0.399 -2.409
H21 -1.521 -1.183 -2.099
H22 0.363 1.881 -1.769
H23 -0.939 2.778 -0.989
H24 -0.710 1.380 1.046
H25 0.838 2.123 0.668

NC(=O)C[C@H](N)Oc1ccccc1:

atom x y z
N1 -2.216 -3.192 0.042
C2 -2.469 -2.458 -1.067
O3 -3.000 -2.919 -2.060
C4 -2.063 -0.994 -1.010
C5 -0.827 -0.666 -0.194
N6 -1.076 -0.820 1.216
O7 -0.484 0.671 -0.569
C8 0.725 1.161 -0.169
C9 1.752 0.398 0.383
C10 2.955 1.013 0.727
C11 3.143 2.372 0.530
C12 2.110 3.127 -0.021
C13 0.909 2.531 -0.366
H14 -1.844 -2.748 0.867
H15 -2.531 -4.144 0.054
H16 -1.905 -0.677 -2.037
H17 -2.908 -0.421 -0.621
H18 -0.009 -1.334 -0.474
H19 -0.256 -0.587 1.760
H20 -1.817 -0.189 1.499
H21 1.646 -0.666 0.537
H22 3.748 0.411 1.150
H23 4.080 2.839 0.799
H24 2.239 4.188 -0.180
H25 0.099 3.102 -0.795